# Bond strengths of CC(=O)OCCCC[N+](=O)[O-] (calculated, gas phase, 298.15 K, from a machine-learned potential, ±2 kJ/mol)

| bond | radicals formed | bond dissociation enthalpy (kJ/mol) |
| --- | --- | --- |
| C-C | [CH3] + O=[C]OCCCC[N+](=O)[O-] | 396.5 |
| C-O | C[C]=O + [O]CCCC[N+](=O)[O-] | 421.5 |
| C-O | CC([O])=O + [CH2]CCC[N+](=O)[O-] | 376.9 |
| C-C | [CH2]OC(C)=O + [CH2]CC[N+](=O)[O-] | 379.9 |
| C-C | [CH2]COC(C)=O + [CH2]C[N+](=O)[O-] | 388.5 |
| C-C | [CH2]CCOC(C)=O + [CH2][N+](=O)[O-] | 384.9 |
| C-H | [CH2]C(=O)OCCCC[N+](=O)[O-] + [H] | 414.7 |
| C-H | CC(=O)O[CH]CCC[N+](=O)[O-] + [H] | 415.3 |
| C-H | CC(=O)OC[CH]CC[N+](=O)[O-] + [H] | 417.8 |
| C-H | CC(=O)OCC[CH]C[N+](=O)[O-] + [H] | 417.6 |
| C-H | CC(=O)OCCC[CH][N+](=O)[O-] + [H] | 404.1 |
| C-N | [CH2]CCCOC(C)=O + O=[N+][O-] | 264.4 |